**Isomers (calculated, gas phase, 298.15 K)**

**C8H13NO (±0.2 kcal/mol)**

isomer,ΔH relative to the lowest isomer listed (kcal/mol)
CC(=O)C/N=C\CC1CC1,3.3
CC(=O)C/N=C/CC1CC1,0.0

**C8H10N2O2S (±0.2 kcal/mol)**

isomer,ΔH relative to the lowest isomer listed (kcal/mol)
CS(=O)(=O)/C=N\Cc1ccncc1,3.5
CS(=O)(=O)/C=N/Cc1ccncc1,0.0

**C8H7NO (±0.5 kcal/mol)**

isomer,ΔH relative to the lowest isomer listed (kcal/mol)
O=C1C[C@H]1c1ccncc1,47.1
Oc1cccc2cc[nH]c12,0.0
C#C/C=C\[C@H](C#N)OC=C,90.0
C#C/C=C/O[C@H](C#N)C=C,90.5
O=C/C=C/c1ccncc1,23.0
C#Cc1cccnc1OC,49.2

**C6H6F3NO3 (±0.6 kcal/mol)**

isomer,ΔH relative to the lowest isomer listed (kcal/mol)
C=C[C@H](O/C=C/C(F)(F)F)[N+](=O)[O-],89.7
CC(=O)OCC(=O)/N=C/C(F)(F)F,1.3
COC(=O)C[C@H](C#N)OC(F)(F)F,0.0
O=[N+]([O-])/C(=C/OC(F)(F)F)C1CC1,90.3

**C10H12O4 (±0.2 kcal/mol)**

isomer,ΔH relative to the lowest isomer listed (kcal/mol)
C#C[C@H]1C[C@H](C(=O)O)CC[C@H]1C(=O)O,0.0
C#C[C@H]1C[C@H](C(=O)O)CC[C@@H]1C(=O)O,0.6
C#C[C@H]1C[C@@H](C(=O)O)CC[C@H]1C(=O)O,1.9
C#C[C@H]1C[C@@H](C(=O)O)CC[C@@H]1C(=O)O,0.2

**C12H7ClF3N3O2 (±0.3 kcal/mol)**

isomer,ΔH relative to the lowest isomer listed (kcal/mol)
O=C(O)c1c(/N=C\c2cnc[nH]2)cc(Cl)cc1C(F)(F)F,2.8
O=C(O)c1c(/N=C/c2cnc[nH]2)cc(Cl)cc1C(F)(F)F,0.0

**C12H18N2OS (±0.3 kcal/mol)**

isomer,ΔH relative to the lowest isomer listed (kcal/mol)
N#C[C@H]1CS[C@@H](NCC2CCC2)[C@H](C=O)C1,1.6
N#C[C@H]1CS[C@H](NCC2CCC2)[C@H](C=O)C1,0.9
N#C[C@H]1CS[C@@H](NCC2CCC2)[C@@H](C=O)C1,0.0
N#C[C@H]1CS[C@H](NCC2CCC2)[C@@H](C=O)C1,1.4

**C9H11F3N2OS (±0.3 kcal/mol)**

isomer,ΔH relative to the lowest isomer listed (kcal/mol)
CN[C@H]1Cc2csnc2[C@H](OC(F)(F)F)C1,0.0
CN[C@H]1Cc2csnc2[C@@H](OC(F)(F)F)C1,0.9